# Bonds broken and formed, calculated (gas phase, 298.15 K, bond dissociation enthalpies in kcal/mol, from a machine-learned potential, ±0.4 kcal/mol)

Oc1coc(O)n1 + hydrogen ([H][H]) → water (O) + Oc1cocn1; broken O-C in Oc1coc(O)n1 121.9, H-H in hydrogen ([H][H]) 104.1; formed O-H in water (O) 118.6, C-H in Oc1cocn1 119.2; ΔH 226.0 - 237.8 = -11.8 kcal/mol